**Computed bond lengths and angles (isolated molecules, atoms numbered as in the SMILES, hydrogens last)**

**O=Cc1cncc([N+](=O)[O-])c1**

| bond | length (Å) |
| --- | --- |
| O1=C2 | 1.207 |
| C2-C3 | 1.481 |
| C3:C4 | 1.391 |
| C4:N5 | 1.336 |
| N5:C6 | 1.331 |
| C6:C7 | 1.393 |
| C7-N8 | 1.467 |
| N8=O9 | 1.221 |
| N8-O10 | 1.220 |
| C7:C11 | 1.377 |
| C11:C3 | 1.392 |
| C2-H12 | 1.103 |
| C4-H13 | 1.084 |
| C6-H14 | 1.080 |
| C11-H15 | 1.080 |

| angle | value (degrees) |
| --- | --- |
| O1-C2-C3 | 123.3 |
| C2-C3-C4 | 120.4 |
| C2-C3-C11 | 120.8 |
| C4-C3-C11 | 118.9 |
| C3-C4-N5 | 124.1 |
| C4-N5-C6 | 117.1 |
| N5-C6-C7 | 122.1 |
| C6-C7-N8 | 119.2 |
| C6-C7-C11 | 121.2 |
| N8-C7-C11 | 119.6 |
| C7-N8-O9 | 117.3 |
| C7-N8-O10 | 117.3 |
| O9-N8-O10 | 125.5 |
| C7-C11-C3 | 116.6 |

**O=[N+]([O-])c1cncc(C2CC2)c1**

| bond | length (Å) |
| --- | --- |
| O1=N2 | 1.221 |
| N2-O3 | 1.223 |
| N2-C4 | 1.466 |
| C4:C5 | 1.387 |
| C5:N6 | 1.332 |
| N6:C7 | 1.334 |
| C7:C8 | 1.398 |
| C8-C9 | 1.478 |
| C9-C10 | 1.509 |
| C10-C11 | 1.495 |
| C8:C12 | 1.391 |
| C12:C4 | 1.382 |
| C11-C9 | 1.509 |
| C5-H13 | 1.079 |
| C7-H14 | 1.083 |
| C9-H15 | 1.081 |
| C10-H16 | 1.080 |
| C10-H17 | 1.079 |
| C11-H18 | 1.080 |
| C11-H19 | 1.079 |
| C12-H20 | 1.080 |

| angle | value (degrees) |
| --- | --- |
| O1-N2-O3 | 125.0 |
| O1-N2-C4 | 117.5 |
| O3-N2-C4 | 117.5 |
| N2-C4-C5 | 119.4 |
| N2-C4-C12 | 119.2 |
| C5-C4-C12 | 121.4 |
| C4-C5-N6 | 121.2 |
| C5-N6-C7 | 117.7 |
| N6-C7-C8 | 125.0 |
| C7-C8-C9 | 120.2 |
| C7-C8-C12 | 117.0 |
| C9-C8-C12 | 122.8 |
| C8-C9-C10 | 120.2 |
| C8-C9-C11 | 120.1 |